Calculated positions (Å), displacements from the relaxed shape (Å), forces (eV/Å, ±0.009) and work on the way back, half of force times distance (eV), a distorted molecule. Atoms in the order of the SMILES, hydrogens last

# CC(=O)C/N=C/C1CC1

Positions:
C1 1.699 -0.439 2.732
C2 0.469 -1.244 2.491
O3 0.293 -2.350 2.945
C4 -0.680 -0.626 1.708
N5 -0.214 0.322 0.687
C6 -0.559 0.091 -0.514
C7 -0.119 0.934 -1.646
C8 0.087 0.289 -2.974
C9 -1.137 1.161 -2.756
H10 2.176 -0.294 1.739
H11 1.416 0.572 3.076
H12 2.306 -0.922 3.426
H13 -1.311 -0.093 2.426
H14 -1.256 -1.445 1.284
H15 -1.248 -0.741 -0.780
H16 0.531 1.770 -1.341
H17 0.874 0.715 -3.581
H18 -0.050 -0.758 -3.027
H19 -1.144 2.167 -3.204
H20 -2.090 0.710 -2.670

Displacements:
C1 0.021 -0.011 0.016
C2 0.033 -0.001 -0.006
O3 0.002 0.001 -0.017
C4 0.005 -0.012 0.024
N5 -0.022 0.010 0.002
C6 0.001 -0.015 -0.002
C7 0.019 -0.030 -0.021
C8 0.013 -0.029 0.001
C9 -0.019 -0.027 -0.003
H10 -0.012 -0.009 -0.025
H11 -0.001 0.005 0.001
H12 -0.020 0.016 0.005
H13 -0.017 -0.041 0.028
H14 0.043 -0.023 0.010
H15 -0.027 -0.009 -0.007
H16 0.021 -0.012 0.009
H17 -0.009 0.016 -0.004
H18 0.034 -0.010 0.014
H19 -0.013 -0.001 -0.003
H20 -0.008 0.001 -0.003

Forces:
C1 -0.975 1.389 -1.684
C2 -0.718 0.072 0.186
O3 0.269 -0.329 0.157
C4 0.290 0.586 -0.634
N5 0.001 -0.329 0.279
C6 -0.264 -0.113 -0.180
C7 -0.089 0.609 0.882
C8 -0.262 1.209 -0.202
C9 1.426 0.864 -0.270
H10 -0.011 -0.058 0.695
H11 0.145 -0.433 -0.147
H12 1.126 -0.765 0.981
H13 0.102 0.017 -0.018
H14 -0.174 -0.170 -0.047
H15 0.333 0.195 0.137
H16 -0.446 -0.530 -0.322
H17 -0.040 -0.207 -0.024
H18 -0.089 -0.826 -0.155
H19 0.048 -0.717 0.229
H20 -0.671 -0.464 0.137

Work:
C1 0.031
C2 0.012
O3 0.001
C4 0.010
N5 0.001
C6 -0.001
C7 0.019
C8 0.019
C9 0.025
H10 0.008
H11 0.001
H12 0.015
H13 0.001
H14 0.002
H15 0.006
H16 0.003
H17 0.001
H18 -0.002
H19 0.000
H20 -0.002

Sum of the work: 0.154 eV. Energy above the relaxed shape: 0.153 eV